Proton affinities of OB(O)C1=CC1Oc1ccccc1, computed (isolated molecules, 298.15 K, from a machine-learned potential, ±0.6 kcal/mol)

{"ion_formed": "OB([OH2+])C1=CC1Oc1ccccc1", "atom": "O", "proton_affinity_kcal_per_mol": 190.6}